## Computed enthalpies of isomers (isolated molecules, 298.15 K)

### C8H13BO3 (±0.01 eV)

isomer: ΔH relative to the lowest isomer listed (eV)
- C=CC(C=C)OC/C=C\B(O)O: 0.000
- C=CC(C=C)OC/C=C/B(O)O: 0.081

### C7H10ClNSi (±0.02 eV)

- [SiH3]C[C@@H](Cl)c1ccncc1: 1.916
- Nc1ccc(C[SiH2]Cl)cc1: 0.000

### C7H13NO (±0.018 eV)

- CC#CC[C@@](N)(O)CC: 0.512
- C/C=C/N(C)CC(C)=O: 0.209
- C=C(C)COC(=N)CC: 0.000